# Conformers (computed, isolated molecules, atoms numbered as in the SMILES, hydrogens last, ±0.1 kcal/mol)

## CN(C)[C@@H]1CCCC[C@H](S[C@H]2CCCOCC2)C1

conformer,shape,relative energy (kcal/mol)
1,C1-N2-C4-C5 -58°; C8-C9-S10-C11 177°; C9-S10-C11-C12 -177°,0.00
2,C1-N2-C4-C5 53°; C8-C9-S10-C11 69°; C9-S10-C11-C12 73°,0.04
3,C1-N2-C4-C5 65°; C8-C9-S10-C11 180°; C9-S10-C11-C12 -176°,0.17
4,C1-N2-C4-C5 69°; C8-C9-S10-C11 59°; C9-S10-C11-C12 54°,1.27
5,C1-N2-C4-C5 -167°; C8-C9-S10-C11 141°; C9-S10-C11-C12 -71°,1.30

## NC(=O)c1cnc(C(=O)c2c[nH]c(S)n2)cn1

conformer,shape,relative energy (kcal/mol)
1,H18-N1-C2-O3 -180°; N1-C2-C4-C5 180°; N6-C7-C8-O9 179°; C7-C8-C10-C11 -1°; N12-C13-S14-H23 180°,0.00
2,H18-N1-C2-O3 0°; N1-C2-C4-C5 180°; N6-C7-C8-O9 -141°; C7-C8-C10-C11 -163°; N12-C13-S14-H23 169°,1.48
3,H18-N1-C2-O3 0°; N1-C2-C4-C5 -180°; N6-C7-C8-O9 -36°; C7-C8-C10-C11 177°; N12-C13-S14-H23 176°,2.13

## NCc1cc([C@@H](O)Sc2nc(C(F)(F)F)ns2)c(O)c2nnsc12

conformer,shape,relative energy (kcal/mol)
1,H25-N1-C2-C3 -55°; N1-C2-C3-C4 107°; C4-C5-C6-O7 -28°; C5-C6-O7-H31 -174°; C5-C6-S8-C9 175°; hydrogen bond O7-H···N10 2.05 Å,0.00
2,H25-N1-C2-C3 54°; N1-C2-C3-C4 -108°; C4-C5-C6-O7 -29°; C5-C6-O7-H31 -173°; C5-C6-S8-C9 174°; hydrogen bond O7-H···N10 2.06 Å,0.05
3,H25-N1-C2-C3 76°; N1-C2-C3-C4 -151°; C4-C5-C6-O7 132°; C5-C6-O7-H31 45°; C5-C6-S8-C9 67°,0.06
4,H25-N1-C2-C3 -71°; N1-C2-C3-C4 143°; C4-C5-C6-O7 144°; C5-C6-O7-H31 -177°; C5-C6-S8-C9 177°; hydrogen bond O7-H···N10 1.99 Å; hydrogen bond O19-H···O7 1.85 Å,0.36
5,H25-N1-C2-C3 77°; N1-C2-C3-C4 6°; C4-C5-C6-O7 127°; C5-C6-O7-H31 46°; C5-C6-S8-C9 68°,2.09

## N#Cc1nc(O)cs1

conformer,shape,relative energy (kcal/mol)
1,N4-C5-O6-H9 0°,0.00
2,N4-C5-O6-H9 179°,3.45

## CP(C)COC(=O)OCCC(=O)O

conformer,shape,relative energy (kcal/mol)
1,C1-P2-C4-O5 52°; P2-C4-O5-C6 -99°; C4-O5-C6-O7 -4°; O5-C6-O8-C9 -176°; C6-O8-C9-C10 77°,0.00
2,C1-P2-C4-O5 50°; P2-C4-O5-C6 -102°; C4-O5-C6-O7 -2°; O5-C6-O8-C9 178°; C6-O8-C9-C10 -176°,0.64
3,C1-P2-C4-O5 50°; P2-C4-O5-C6 179°; C4-O5-C6-O7 -1°; O5-C6-O8-C9 180°; C6-O8-C9-C10 -81°,0.87
4,C1-P2-C4-O5 -51°; P2-C4-O5-C6 -176°; C4-O5-C6-O7 0°; O5-C6-O8-C9 179°; C6-O8-C9-C10 -178°,0.91
5,C1-P2-C4-O5 -74°; P2-C4-O5-C6 -178°; C4-O5-C6-O7 1°; O5-C6-O8-C9 -179°; C6-O8-C9-C10 -79°,2.20

## N[C@@H](C(=O)O)N1CC[C@@H](Cc2nnon2)[C@@H](/C=N\O)C1

conformer,shape,relative energy (kcal/mol)
1,H21-N1-C2-C3 162°; N1-C2-C3-O4 159°; C2-C3-O5-H24 5°; N1-C2-N6-C7 155°; C8-C9-C10-C11 -62°; C2 on N6 equatorial; C10 on C9 axial; C17 on C16 equatorial; hydrogen bond O5-H···N1 1.95 Å,0.00
2,H21-N1-C2-C3 126°; N1-C2-C3-O4 -13°; C2-C3-O5-H24 -4°; N1-C2-N6-C7 67°; C8-C9-C10-C11 46°; hydrogen bond N1-H···O4 2.15 Å; hydrogen bond O5-H···N6 2.24 Å; hydrogen bond O5-H···N12 2.03 Å,2.52
3,H21-N1-C2-C3 134°; N1-C2-C3-O4 -20°; C2-C3-O5-H24 -9°; N1-C2-N6-C7 72°; C8-C9-C10-C11 -171°; hydrogen bond N1-H···O4 2.21 Å; hydrogen bond O5-H···N6 2.00 Å,3.46
4,H21-N1-C2-C3 -163°; N1-C2-C3-O4 35°; C2-C3-O5-H24 -176°; N1-C2-N6-C7 -71°; C8-C9-C10-C11 -174°,3.96
5,H21-N1-C2-C3 162°; N1-C2-C3-O4 159°; C2-C3-O5-H24 5°; N1-C2-N6-C7 -76°; C8-C9-C10-C11 -175°; hydrogen bond O5-H···N1 1.95 Å,4.46